Calculated positions (Å), a relaxed molecule. Atoms in the order of the SMILES, hydrogens last

C#CCCC(=O)SCCC=C

23
C#CCCC(=O)SCCC=C
C 0.753 3.457 -4.560
C 0.691 2.478 -3.861
C 0.620 1.313 -2.982
C 0.671 1.724 -1.514
C 0.592 0.524 -0.597
O 0.457 -0.610 -0.987
S 0.719 0.947 1.122
C 0.539 -0.701 1.838
C -0.912 -1.163 1.919
C -0.996 -2.548 2.481
C -1.595 -2.856 3.630
H 0.805 4.312 -5.186
H -0.296 0.758 -3.176
H 1.443 0.633 -3.202
H 1.588 2.272 -1.294
H -0.155 2.395 -1.272
H 0.986 -0.640 2.829
H 1.131 -1.382 1.228
H -1.336 -1.141 0.914
H -1.483 -0.472 2.540
H -0.518 -3.332 1.903
H -2.082 -2.096 4.229
H -1.622 -3.871 3.998

Double bonds: C5=O6, C10=C11
Triple bond: C1#C2